Calculated enthalpies of isomers (isolated molecules, 298.15 K)

**C14H23N3O6S (±1.4 kJ/mol)**

| isomer | enthalpy above the lowest of these (kJ/mol) |
| --- | --- |
| CN[C@@](C=O)(CO)[C@@H](O)[C@@]1(C(C)=O)CSN[C@H]1C(=O)CNC(C)=O | 5 |
| CN[C@@](C=O)(CO)[C@@H](O)[C@@]1(C(C)=O)CSN[C@@H]1C(=O)CNC(C)=O | 3 |
| CN[C@@](C=O)(CO)[C@H](O)[C@@]1(C(C)=O)CSN[C@@H]1C(=O)CNC(C)=O | 0 |

**C8H9F3OS (±1 kJ/mol)**

| isomer | enthalpy above the lowest of these (kJ/mol) |
| --- | --- |
| C=C[C@@H](S/C=C\[C@@H]1CO1)C(F)(F)F | 1 |
| C=C[C@@H](S/C=C\[C@H]1CO1)C(F)(F)F | 1 |
| C=C[C@@H](S/C=C/[C@@H]1CO1)C(F)(F)F | 1 |
| C=C[C@@H](S/C=C/[C@H]1CO1)C(F)(F)F | 0 |

**C5H5NO3 (±0.8 kJ/mol)**

| isomer | enthalpy above the lowest of these (kJ/mol) |
| --- | --- |
| O=C/C=C\C=C/[N+](=O)[O-] | 21 |
| O=C/C=C\C=C\[N+](=O)[O-] | 11 |
| O=C/C=C/C=C\[N+](=O)[O-] | 8 |
| O=C/C=C/C=C/[N+](=O)[O-] | 0 |

**C9H17NO2 (±2 kJ/mol)**

| isomer | enthalpy above the lowest of these (kJ/mol) |
| --- | --- |
| C=C[C@@H](OC/C=C/OC)N(C)C | 214 |
| C=C(CCO)CO/C=C/N(C)C | 179 |
| C=C[C@@H](CO)OC/C=C/N(C)C | 168 |
| CC(=O)O[C@@H](CC1CC1)N(C)C | 41 |
| CC(=O)O[C@@H](CCN)C1CCC1 | 0 |

**C8H9NO2 (±0.9 kJ/mol)**

| isomer | enthalpy above the lowest of these (kJ/mol) |
| --- | --- |
| COc1cccc(/C=N\O)c1 | 10 |
| COc1cccc(/C=N/O)c1 | 0 |

**C12H19NO3 (±3 kJ/mol)**

| isomer | enthalpy above the lowest of these (kJ/mol) |
| --- | --- |
| CN(COCCCO)c1cccc(CO)c1 | 65 |
| COc1ccc(C[C@@H](O)[C@H](O)N(C)C)cc1 | 45 |
| O=C([C@@H]1CCOC1)N1CC[C@H]2CCO[C@H]2C1 | 0 |